Geometry, calculated (isolated molecules, Å, at the energy minimum):

**O[C@H]1CCC[C@H](Nc2ccccc2S)CO1, C12H17NO2S**

33
C12H17NO2S
C -1.8102 -0.0409 -0.4398
H 2.3420 1.9276 -0.4565
C -4.4883 -0.5799 0.2690
H 1.3548 1.7507 -1.9161
C 1.6088 1.2961 -0.9603
H 3.3162 -1.4671 -0.6959
H -4.4098 1.3099 1.2825
C -3.8675 0.5928 0.6819
H 1.0942 -1.3489 0.9074
H -0.1412 2.1237 -0.1154
O 4.3990 0.2864 -0.7105
H 4.6255 0.1199 -1.6287
C -2.4516 -1.2234 -0.8654
N -0.5149 0.2150 -0.8397
C 3.2116 -0.4124 -0.4329
H 1.0942 1.5617 1.8396
H 1.4937 -0.8097 2.5205
C 0.3441 1.1442 -0.1266
C 0.6231 0.7225 1.3185
O 2.1600 0.0187 -1.2627
C 1.5112 -0.5106 1.4723
H -1.2725 -1.6821 -2.8514
H 3.2678 0.7437 1.3584
H -0.0206 -0.6055 -1.1633
H -4.2332 -2.3919 -0.8615
C -2.5508 0.8625 0.3347
C -3.7724 -1.4783 -0.5125
H -2.0933 1.7815 0.6708
C 2.9584 -0.2592 1.0570
S -1.5636 -2.4477 -1.7890
H -5.5119 -0.7895 0.5411
H 3.6306 -0.9522 1.5626
H -0.3332 0.5424 1.8122

Rotational constants (GHz): 0.937, 0.273, 0.240

**O[C@H]1CCC[C@@H](Nc2ccccc2S)CO1, C12H17NO2S**

33
C12H17NO2S
C -2.2449 1.2157 1.7567
S -0.4955 1.7888 -2.3326
H 0.8125 0.3749 -4.4058
H -3.4296 -0.4945 1.6071
H 0.3896 -1.9437 0.4289
C 0.1197 0.9361 2.3612
H 2.7115 -1.2293 -0.1407
H 0.1841 2.8091 -1.7879
C 1.3218 0.1314 -1.0508
H 1.7129 -0.3278 1.7529
C -2.3681 -0.3024 1.7627
H 0.1516 1.3708 -0.0004
C -1.5358 -1.0356 0.7133
H -0.2216 0.4007 3.2493
N 0.9218 0.7289 0.1287
O -0.9137 1.7116 1.7792
H 2.4946 -1.4493 -4.4144
H -0.1154 -1.8500 2.1055
C -0.1028 -1.3004 1.1595
H -2.1270 -0.6857 2.7574
H 0.8754 1.6583 2.6645
C 1.2299 0.0088 -3.4783
H -2.0093 -1.9934 0.4966
H -1.5361 -0.4841 -0.2319
C 0.7985 0.5748 -2.2812
H -2.7832 1.6214 2.6166
O -2.8562 1.7889 0.6422
C 2.2836 -0.8871 -1.0728
C 2.1712 -1.0117 -3.4819
C 0.7366 -0.0380 1.3535
H -2.3110 1.6007 -0.1312
C 2.6959 -1.4513 -2.2704
H 3.4388 -2.2365 -2.2558

Rotational constants (GHz): 0.815, 0.351, 0.291

**FC(F)N1CS[C@H]2O[C@H](CCCc3cccnc3)S[C@@H]2C1, C14H18F2N2OS2**

39
C14H18F2N2OS2
N -1.9737 2.0392 1.2010
N 3.4307 1.5069 0.0398
C -2.1037 1.1662 0.1969
S 1.1553 1.6839 -1.5568
C -3.5845 -0.2282 1.4260
H -1.5490 1.3999 -0.7047
H 0.0941 -2.7581 -1.8068
F 5.5023 0.9493 -0.6677
H 0.5263 0.2466 0.2381
C 3.1622 0.1177 0.4223
H -0.8580 -1.5974 0.8510
H -0.7339 -3.3022 0.4886
H 4.0910 1.3788 -1.9931
H 4.1092 -0.3884 0.5803
H -3.9391 -1.0790 -1.2511
S 1.8219 -2.2860 -0.1535
C -2.6540 1.7829 2.3198
C -2.9095 -0.9503 -0.9102
C -3.4750 0.6713 2.4760
C -2.3475 -2.3306 -0.5458
H 1.6396 2.2850 0.7215
H 2.6298 0.1362 1.3747
H -2.5390 2.4986 3.1236
H -4.0107 0.5184 3.4018
O 0.1415 -0.7619 -1.5257
C 0.9617 0.0799 -0.7565
H -4.2107 -1.1067 1.5217
H 2.7976 -0.6226 -1.5849
C 0.1685 -2.0698 -0.9660
C 2.2350 2.2855 -0.1901
C 2.3045 -0.6057 -0.6127
C -0.9370 -2.3263 0.0416
H -2.3445 -0.5239 -1.7374
H -3.0122 -2.7941 0.1866
C 4.4048 1.6673 -0.9870
H -2.3747 -2.9709 -1.4312
H 2.4979 3.3080 -0.4393
C -2.8794 0.0094 0.2478
F 4.7621 2.9711 -1.0387

Rotational constants (GHz): 0.444, 0.165, 0.138

**FC(F)N1CS[C@H]2O[C@@H](CCCc3cccnc3)S[C@H]2C1, C14H18F2N2OS2**

39
C14H18F2N2OS2
N -2.4923 3.6505 0.8804
C -3.3027 2.6968 -1.1653
C -0.2183 -3.8886 0.0654
H 3.0741 -2.2850 -0.2700
H -4.4445 3.0586 0.6213
H -0.3903 -5.3160 2.1761
C 1.3382 2.3827 -0.9281
C 0.1275 -2.0371 1.5817
F -0.6910 -3.9196 3.5783
N -0.3401 -3.4080 1.4130
H 2.2573 -2.2785 1.9729
C -3.4766 3.1287 0.1425
C -0.0666 -4.3122 2.4420
H 0.3871 3.3359 -2.6123
H 1.3665 2.5054 0.1577
S 1.9487 -0.0394 1.1495
H -0.5087 4.1736 0.9270
H -0.4800 -1.4070 0.9319
H 0.8055 4.4306 -1.3059
H 2.3526 2.5554 -1.2960
H -4.1361 2.2884 -1.7182
C 1.6050 -1.8187 1.2352
S 1.4911 -3.9705 -0.5705
C 0.4047 3.4398 -1.5254
C 0.9055 0.9634 -1.2643
H -0.6141 -4.8989 -0.0170
C 1.8493 -0.0719 -0.7053
C -1.2911 3.7441 0.3103
F 1.2627 -4.3843 2.7880
H -1.8694 2.4752 -2.7559
O 1.4044 -1.3586 -1.0654
H 2.8682 0.0825 -1.0743
H -0.7923 -3.2312 -0.5843
H -0.0571 -1.7248 2.6069
C -2.0418 2.8030 -1.7386
H -0.0933 0.7640 -0.8728
C 1.9841 -2.2943 -0.1689
H 0.8711 0.8293 -2.3495
C -0.9972 3.3366 -0.9923

Rotational constants (GHz): 0.426, 0.132, 0.118

**C[C@]12CCCC[C@H]1N[C@@](O)(C#N)C2, C10H16N2O**

29
C10H16N2O
H 2.3849 -0.8824 -0.7478
O 0.1850 2.5144 1.9903
C -0.9866 0.6592 2.8399
N -1.2584 1.3275 0.5336
C 1.3410 -0.8263 -1.0664
H 1.3594 -0.6254 -2.1422
C -0.8462 0.3921 -0.5262
C 0.8321 0.3594 1.1491
C -0.8357 -2.0430 -1.2232
H -2.5634 -0.8951 -0.5829
N -1.5351 0.1836 3.7409
H -1.1250 0.8060 -1.4987
H -1.4252 -1.2861 0.6915
H 0.7122 -2.4662 0.2016
C 0.6348 -2.1578 -0.8445
H 1.1275 -2.9313 -1.4342
H 0.7215 -0.6504 1.5420
H -2.2140 1.1749 0.8255
H -1.3445 -2.9990 -1.0991
H 1.7800 0.7656 1.4953
H -0.5141 3.1470 1.8006
C -0.3232 1.2414 1.6441
H 0.8828 2.5429 -0.4764
C 0.6848 0.3744 -0.3790
C 1.2871 1.6556 -0.9562
C -1.4980 -0.9815 -0.3570
H -0.9203 -1.7699 -2.2795
H 1.0878 1.7150 -2.0270
H 2.3687 1.6558 -0.8138

Rotational constants (GHz): 1.255, 0.690, 0.560

**C[C@]12CCCC[C@@H]1N[C@@](O)(C#N)C2, C10H16N2O**

29
C10H16N2O
H -1.5131 -0.8076 1.5868
C -0.3387 0.6192 0.4897
C 1.6285 -0.8473 0.2495
H -2.5154 0.9717 -2.4072
C 1.3034 -1.4537 1.6212
O -1.6132 0.8166 -2.7013
H 1.3884 1.1967 -1.5057
H -1.6779 2.1146 -0.0237
N -0.2995 3.8981 -2.2184
H 1.0577 0.3291 2.8000
H -0.7451 -2.2078 0.0376
C 0.4514 -0.5300 2.4987
H 0.1716 -1.0505 3.4148
H 0.6754 0.0013 -2.6063
H -1.4780 -1.2433 -1.2412
C -0.7654 1.3482 -1.7065
H 2.2995 0.0069 0.3812
C -0.5328 -1.5685 -0.8158
H 2.2330 -1.6869 2.1421
H 0.4206 1.3727 0.7541
H -1.3078 0.7300 2.4132
H 2.1550 -1.5781 -0.3681
C 0.5419 0.5276 -1.6638
C -0.5015 2.7761 -2.0208
C 0.3524 -0.3768 -0.4422
N -1.3557 1.2234 -0.3756
H -0.0173 -2.1727 -1.5635
H 0.7841 -2.4037 1.4861
C -0.8015 -0.0054 1.7851

Rotational constants (GHz): 1.572, 0.557, 0.523